Isomers of C5H8F2O4, computed (gas phase, 298.15 K, from a machine-learned potential, ±2 kJ/mol):

isomer: enthalpy above the lowest of these (kJ/mol)
- O=C(O)[C@H](O)[C@@H](O)CC(F)F: 0
- CO[C@](O)(CC(=O)O)C(F)F: 28
- COCOC(=O)OCC(F)F: 84